Calculated positions (bohr), relaxed molecules. Atoms in the order of the SMILES, hydrogens last

C1: at (2.554, -5.752, -0.044)
O2: at (1.344, -3.751, -1.382)
C3: at (-0.065, -2.158, 0.022)
C4: at (-1.136, -0.117, -1.605)
Si5: at (1.101, 2.639, -2.043)
C6: at (1.710, 4.175, 1.078)
C7: at (-0.454, 4.920, -4.236)
C8: at (4.134, 1.472, -3.399)
N9: at (-0.237, -2.506, 2.395)
C10: at (-1.755, -0.821, 3.908)
C11: at (-4.150, -2.182, 4.793)
C12: at (-5.825, -2.729, 2.664)
N13: at (-7.110, -3.098, 0.936)
H14: at (3.614, -6.787, -1.461)
H15: at (1.161, -6.965, 0.855)
H16: at (3.807, -5.003, 1.404)
H17: at (-2.932, 0.556, -0.862)
H18: at (-1.506, -0.922, -3.466)
H19: at (3.055, 5.723, 0.865)
H20: at (2.507, 2.833, 2.424)
H21: at (-0.012, 4.956, 1.897)
H22: at (-2.246, 5.588, -3.467)
H23: at (-0.840, 4.051, -6.064)
H24: at (0.742, 6.567, -4.560)
H25: at (3.820, 0.494, -5.186)
H26: at (5.055, 0.147, -2.117)
H27: at (5.431, 3.039, -3.742)
H28: at (-0.672, -0.312, 5.587)
H29: at (-2.279, 0.936, 2.960)
H30: at (-5.176, -1.030, 6.158)
H31: at (-3.632, -3.957, 5.698)

SMILES: CO/C(C[Si](C)(C)C)=N/CCC#N


C1: at (5.323, -1.813, -3.338)
O2: at (2.882, -1.114, -2.548)
C3: at (2.912, 1.180, -1.181)
C4: at (0.255, 1.857, -0.427)
C5: at (-1.809, 2.021, -2.484)
C6: at (-3.673, 0.774, -0.617)
C7: at (-1.348, -0.159, 0.919)
C8: at (-1.564, -0.061, 3.748)
C9: at (-3.276, -2.002, 4.938)
O10: at (-0.456, 1.508, 4.999)
H11: at (5.160, -3.593, -4.347)
H12: at (6.590, -2.060, -1.721)
H13: at (6.137, -0.388, -4.597)
H14: at (4.101, 0.978, 0.507)
H15: at (3.730, 2.684, -2.355)
H16: at (0.297, 3.563, 0.729)
H17: at (-1.373, 0.762, -4.050)
H18: at (-2.291, 3.886, -3.203)
H19: at (-4.962, -0.651, -1.346)
H20: at (-4.738, 2.182, 0.445)
H21: at (-0.819, -2.057, 0.308)
H22: at (-3.508, -1.611, 6.938)
H23: at (-5.108, -2.010, 3.995)
H24: at (-2.455, -3.875, 4.687)

SMILES: COC[C@H]1CC[C@@H]1C(C)=O


C1: at (3.253, -4.743, -5.163)
O2: at (2.862, -3.609, -2.737)
C3: at (1.054, -1.856, -2.709)
O4: at (-0.174, -1.235, -4.528)
C5: at (0.679, -0.719, -0.189)
C6: at (-1.125, 1.180, 0.350)
C7: at (-0.765, 1.604, 2.875)
O8: at (-1.826, 3.150, 4.645)
C9: at (-3.664, 4.756, 3.845)
F10: at (-4.398, 6.061, 5.829)
F11: at (-5.635, 3.527, 2.902)
F12: at (-2.831, 6.337, 2.088)
N13: at (1.097, 0.065, 3.683)
N14: at (2.017, -1.393, 1.824)
H15: at (3.810, -3.319, -6.535)
H16: at (4.750, -6.114, -4.890)
H17: at (1.532, -5.661, -5.807)
H18: at (-2.432, 2.050, -0.931)
H19: at (1.789, -0.075, 5.444)

SMILES: COC(=O)c1cc(OC(F)(F)F)[nH]n1


C1: at (4.374, -0.653, -1.445)
C2: at (2.384, 1.352, -0.844)
C3: at (1.241, 0.931, 1.709)
C4: at (-1.140, 0.236, 2.233)
C5: at (-3.100, -0.207, 0.372)
N6: at (-5.290, -0.902, 1.137)
O7: at (-6.914, -1.240, -0.920)
H8: at (3.516, -2.522, -1.529)
H9: at (5.284, -0.274, -3.249)
H10: at (5.831, -0.693, 0.010)
H11: at (3.274, 3.213, -0.869)
H12: at (0.942, 1.368, -2.310)
H13: at (2.519, 1.166, 3.294)
H14: at (-1.708, -0.044, 4.177)
H15: at (-2.754, 0.026, -1.636)
H16: at (-8.459, -1.757, -0.125)

SMILES: CC/C=C\C=N\O


C1: at (0.980, -6.067, -1.641)
Si2: at (0.867, -2.584, -1.078)
C3: at (1.293, -0.840, -4.102)
C4: at (3.323, -1.631, 1.261)
C5: at (-2.368, -1.876, 0.304)
C6: at (-2.503, 0.648, 1.546)
N7: at (-2.613, 1.179, 3.887)
O8: at (-2.392, 2.509, -0.206)
C9: at (-2.430, 5.037, 0.715)
C10: at (0.087, 5.858, 1.768)
Cl11: at (2.494, 5.797, -0.600)
H12: at (-0.503, -6.657, -2.947)
H13: at (2.789, -6.624, -2.456)
H14: at (0.730, -7.120, 0.114)
H15: at (-0.138, -1.384, -5.484)
H16: at (1.150, 1.190, -3.792)
H17: at (3.144, -1.242, -4.917)
H18: at (3.304, 0.409, 1.563)
H19: at (5.203, -2.142, 0.587)
H20: at (3.034, -2.554, 3.083)
H21: at (-3.747, -1.958, -1.230)
H22: at (-2.845, -3.337, 1.677)
H23: at (-2.717, -0.432, 4.915)
H24: at (-3.849, 5.218, 2.197)
H25: at (-2.943, 6.187, -0.907)
H26: at (0.686, 4.624, 3.289)
H27: at (-0.038, 7.791, 2.447)

SMILES: C[Si](C)(C)CC(=N)OCCCl


C1: at (-2.058, 5.042, -2.793)
C2: at (-2.717, 3.271, -1.517)
C3: at (-3.415, 1.088, 0.031)
C4: at (-1.863, -1.274, -0.590)
C5: at (1.000, -0.885, -0.466)
C6: at (2.407, -3.338, -1.063)
O7: at (1.722, -5.348, 0.545)
C8: at (1.789, 0.067, 2.122)
N9: at (2.056, 2.600, 2.348)
O10: at (2.168, -1.365, 3.900)
H11: at (-1.545, 6.604, -3.941)
H12: at (-5.416, 0.683, -0.243)
H13: at (-3.179, 1.587, 2.020)
H14: at (-2.330, -1.910, -2.497)
H15: at (-2.392, -2.783, 0.705)
H16: at (1.539, 0.522, -1.879)
H17: at (4.444, -2.986, -0.981)
H18: at (1.943, -3.927, -2.982)
H19: at (1.959, -4.710, 2.242)
H20: at (1.486, 3.761, 0.959)
H21: at (2.400, 3.307, 4.077)

SMILES: C#CCC[C@H](CO)C(N)=O


C1: at (-1.829, 3.880, 2.490)
P2: at (-2.131, 1.234, 0.258)
C3: at (-0.804, 2.759, -2.564)
C4: at (0.654, -0.567, 1.237)
C5: at (0.363, -3.039, 2.663)
C6: at (1.024, -3.239, 0.324)
C7: at (1.693, -4.806, -1.876)
F8: at (4.127, -4.362, -2.559)
F9: at (0.225, -4.160, -3.879)
H10: at (-2.248, 3.227, 4.397)
H11: at (-3.193, 5.347, 2.006)
H12: at (0.066, 4.694, 2.455)
H13: at (1.019, 3.641, -2.171)
H14: at (-0.570, 1.353, -4.049)
H15: at (-2.110, 4.200, -3.241)
H16: at (2.351, 0.548, 1.604)
H17: at (-0.108, -3.890, 4.444)
H18: at (1.472, -6.821, -1.533)

SMILES: CP(C)[C@H]1C=C1C(F)F


C1: at (-0.194, 3.404, -7.483)
C2: at (-0.830, 2.161, -5.689)
C3: at (-1.599, 0.663, -3.519)
C4: at (0.258, 0.783, -1.351)
O5: at (2.209, 1.958, -1.342)
C6: at (-0.493, -0.758, 0.994)
O7: at (-2.440, -1.937, 1.014)
C8: at (1.377, -0.636, 3.146)
C9: at (0.612, -2.167, 5.417)
F10: at (-1.572, -1.383, 6.399)
F11: at (2.369, -1.959, 7.228)
F12: at (0.385, -4.618, 4.873)
H13: at (0.363, 4.501, -9.066)
H14: at (-1.847, -1.322, -4.026)
H15: at (-3.440, 1.265, -2.806)
H16: at (1.627, 1.327, 3.718)
H17: at (3.215, -1.286, 2.488)

SMILES: C#CCC(=O)C(=O)CC(F)(F)F